Calculated vibrations (isolated molecules, harmonic)

**CN[C@H](c1cccnn1)c1nc(C(=O)OC)n[nH]1, C10H12N6O2**

Frequencies (harmonic, cm-1): 30, 32, 55, 76, 92, 98, 120, 156, 168, 189, 197, 233, 257, 288, 330, 335, 378, 382, 431, 483, 497, 539, 637, 644, 668, 701, 754, 768, 795, 806, 816, 827, 874, 889, 974, 992, 1014, 1024, 1040, 1045, 1068, 1082, 1103, 1153, 1161, 1172, 1179, 1186, 1195, 1214, 1219, 1249, 1268, 1287, 1328, 1352, 1410, 1422, 1463, 1466, 1468, 1484, 1497, 1501, 1507, 1512, 1513, 1535, 1582, 1604, 1625, 1802, 2946, 2986, 3065, 3070, 3131, 3146, 3182, 3196, 3210, 3225, 3528, 3601
Zero-point energy: 613 kJ/mol
Entropy at 298.15 K (vibrations below 60 cm^-1 counted as 60): 543.1 J/(mol K)
Rotational constants (GHz): 0.894, 0.209, 0.180

**OC(O)(S)CCl, C2H5ClO2S**

Frequencies (harmonic, cm-1): 116, 184, 251, 275, 320, 373, 402, 409, 461, 558, 733, 782, 904, 918, 939, 1112, 1133, 1268, 1294, 1343, 1408, 1472, 2713, 3117, 3194, 3748, 3809
Zero-point energy: 199 kJ/mol
Entropy at 298.15 K (vibrations below 60 cm^-1 counted as 60): 351.4 J/(mol K)
Rotational constants (GHz): 4.598, 1.317, 1.277

**O=C([C@H]1CCCOC1)[C@H]1CCCOC1, C11H18O3**

Frequencies (harmonic, cm-1): 13, 36, 73, 110, 164, 165, 239, 247, 253, 294, 304, 374, 403, 425, 449, 456, 493, 545, 561, 692, 775, 818, 831, 872, 873, 885, 893, 926, 946, 946, 983, 994, 1014, 1035, 1053, 1056, 1080, 1121, 1134, 1149, 1166, 1176, 1191, 1200, 1206, 1242, 1252, 1295, 1308, 1318, 1320, 1324, 1341, 1345, 1360, 1364, 1372, 1384, 1385, 1402, 1411, 1426, 1430, 1483, 1484, 1495, 1495, 1502, 1502, 1514, 1514, 1752, 2981, 2982, 3019, 3019, 3024, 3025, 3036, 3037, 3040, 3040, 3078, 3080, 3092, 3093, 3110, 3111, 3113, 3113
Zero-point energy: 745 kJ/mol
Entropy at 298.15 K (vibrations below 60 cm^-1 counted as 60): 465.6 J/(mol K)
Rotational constants (GHz): 1.706, 0.315, 0.312

**CC(=O)[C@H]1CCN(C2CC2)C1, C9H15NO**

Frequencies (harmonic, cm-1): 34, 49, 83, 110, 129, 173, 211, 284, 308, 363, 400, 466, 540, 582, 596, 659, 738, 786, 838, 859, 890, 931, 939, 960, 970, 992, 1009, 1041, 1050, 1071, 1074, 1105, 1111, 1136, 1186, 1201, 1205, 1212, 1219, 1241, 1260, 1270, 1308, 1332, 1360, 1365, 1391, 1400, 1418, 1460, 1473, 1486, 1491, 1510, 1512, 1526, 1774, 2916, 2945, 3042, 3056, 3063, 3081, 3091, 3101, 3111, 3139, 3149, 3154, 3164, 3239, 3251
Zero-point energy: 602 kJ/mol
Entropy at 298.15 K (vibrations below 60 cm^-1 counted as 60): 439.3 J/(mol K)
Rotational constants (GHz): 2.551, 0.596, 0.527

**CSCc1cccc(-c2ccc(C#N)cc2)c1, C15H13NS**

Frequencies (harmonic, cm-1): 22, 44, 54, 70, 80, 115, 142, 168, 188, 218, 262, 277, 302, 336, 387, 410, 460, 477, 520, 532, 552, 567, 615, 658, 685, 713, 719, 745, 763, 791, 810, 856, 858, 867, 893, 921, 929, 978, 980, 993, 995, 1005, 1016, 1038, 1066, 1112, 1131, 1177, 1190, 1200, 1209, 1226, 1264, 1293, 1318, 1331, 1339, 1349, 1358, 1429, 1465, 1474, 1478, 1490, 1518, 1552, 1602, 1634, 1653, 1660, 2280, 3040, 3051, 3107, 3127, 3147, 3174, 3175, 3185, 3191, 3192, 3204, 3209, 3211
Zero-point energy: 621 kJ/mol
Entropy at 298.15 K (vibrations below 60 cm^-1 counted as 60): 529.0 J/(mol K)
Rotational constants (GHz): 0.932, 0.185, 0.162

**CP(C)c1ccc(O)cc1S(=O)(=O)CS(=O)(=O)c1cnccn1, C13H15N2O5PS2**

Frequencies (harmonic, cm-1): 17, 31, 40, 49, 63, 76, 82, 136, 145, 148, 173, 180, 189, 208, 218, 233, 237, 269, 282, 286, 298, 306, 319, 357, 362, 365, 372, 393, 410, 441, 474, 496, 525, 532, 550, 576, 622, 624, 633, 696, 703, 722, 730, 762, 765, 788, 800, 836, 845, 856, 870, 888, 892, 922, 928, 968, 972, 978, 1000, 1034, 1052, 1062, 1116, 1131, 1149, 1157, 1180, 1188, 1196, 1202, 1214, 1235, 1261, 1305, 1314, 1316, 1330, 1350, 1372, 1388, 1404, 1427, 1449, 1466, 1468, 1484, 1486, 1494, 1510, 1576, 1615, 1621, 1648, 3031, 3033, 3061, 3116, 3117, 3130, 3137, 3158, 3187, 3194, 3200, 3204, 3213, 3216, 3834
Zero-point energy: 728 kJ/mol
Entropy at 298.15 K (vibrations below 60 cm^-1 counted as 60): 657.7 J/(mol K)
Rotational constants (GHz): 0.359, 0.152, 0.132